Calculated electron affinities of radicals (gas phase, 298.15 K, from a machine-learned potential, ±0.4 kcal/mol)

radical	anion	electron affinity (kcal/mol)
CC([O])=CC(C)C	CC([O-])=CC(C)C	39.6
CC([O])=CC1CC1	CC([O-])=CC1CC1	36.5
CC([O])=CC=O	CC([O-])=CC=O	66.3
CC([O])=CCCO	CC([O-])=CCCO	51.3
CC([O])=CCN	CC([O-])=CCN	44.2
CC([O])=CP(C)C	CC([O-])=CP(C)C	47.5